**Bond lengths and angles, computed (isolated molecules, atoms numbered as in the SMILES, hydrogens last)**

**COC(=O)CC(=O)OC(=O)CC(F)(F)F**

bond,length (Å)
C1-O2,1.437
O2-C3,1.331
C3=O4,1.205
C3-C5,1.513
C5-C6,1.502
C6=O7,1.196
C6-O8,1.361
O8-C9,1.400
C9=O10,1.185
C9-C11,1.507
C11-C12,1.508
C12-F13,1.340
C12-F14,1.334
C12-F15,1.331
C1-H16,1.086
C1-H17,1.086
C1-H18,1.083
C5-H19,1.087
C5-H20,1.088
C11-H21,1.087
C11-H22,1.089

angle,value (degrees)
C1-O2-C3,114.5
O2-C3-O4,124.6
O2-C3-C5,111.0
O4-C3-C5,124.4
C3-C5-C6,108.4
C5-C6-O7,125.7
C5-C6-O8,110.3
O7-C6-O8,124.0
C6-O8-C9,119.9
O8-C9-O10,118.7
O8-C9-C11,114.1
O10-C9-C11,127.0
C9-C11-C12,112.6
C11-C12-F13,109.2

**COC(=O)CNC(=O)Cc1ccco1**

bond,length (Å)
C1-O2,1.434
O2-C3,1.334
C3=O4,1.205
C3-C5,1.506
C5-N6,1.436
N6-C7,1.350
C7=O8,1.220
C7-C9,1.525
C9-C10,1.483
C10:C11,1.356
C11:C12,1.434
C12:C13,1.352
C13:O14,1.364
O14:C10,1.368
C1-H15,1.083
C1-H16,1.086
C1-H17,1.086
C5-H18,1.091
C5-H19,1.091
N6-H20,1.008
C9-H21,1.092
C9-H22,1.087
C11-H23,1.075
C12-H24,1.075
C13-H25,1.074

angle,value (degrees)
C1-O2-C3,114.6
O2-C3-O4,124.3
O2-C3-C5,111.0
O4-C3-C5,124.7
C3-C5-N6,109.0
C5-N6-C7,120.2
N6-C7-O8,122.4
N6-C7-C9,116.4
O8-C7-C9,121.2
C7-C9-C10,116.2
C9-C10-C11,133.2
C9-C10-O14,116.9
C11-C10-O14,109.9
C10-C11-C12,106.5

**CSCNCCO**

bond,length (Å)
C1-S2,1.800
S2-C3,1.834
C3-N4,1.436
N4-C5,1.452
C5-C6,1.507
C6-O7,1.426
C1-H8,1.087
C1-H9,1.089
C1-H10,1.089
C3-H11,1.090
C3-H12,1.089
N4-H13,1.012
C5-H14,1.096
C5-H15,1.092
C6-H16,1.092
C6-H17,1.092
O7-H18,0.957

angle,value (degrees)
C1-S2-C3,98.3
S2-C3-N4,117.5
C3-N4-C5,115.2
N4-C5-C6,109.3
C5-C6-O7,106.9